## Calculated conformers (isolated molecules, atoms numbered as in the SMILES, hydrogens last, ±0.1 kcal/mol)

### COC(=O)c1cocc1C(F)(F)F

conformer,shape,energy above the lowest (kcal/mol)
1,C1-O2-C3-O4 0°; O2-C3-C5-C6 180°; C8-C9-C10-F11 0°,0.00
2,C1-O2-C3-O4 0°; O2-C3-C5-C6 0°; C8-C9-C10-F11 119°,0.29

### CS[C@@H]1O[C@@H]1C(C)=O

conformer,shape,energy above the lowest (kcal/mol)
1,C1-S2-C3-O4 -79°; O4-C5-C6-C7 4°,0.00
2,C1-S2-C3-O4 152°; O4-C5-C6-C7 13°,0.92
3,C1-S2-C3-O4 -73°; O4-C5-C6-C7 -159°,3.07

### O=C(NC[C@@H](O)OC(F)(F)F)c1nccn1COCO

conformer,shape,energy above the lowest (kcal/mol)
1,O1-C2-N3-C4 -6°; C2-N3-C4-C5 72°; N3-C4-C5-O6 -75°; C4-C5-O6-H25 30°; C4-C5-O7-C8 146°; hydrogen bond O6-H···O1 1.80 Å,0.00
2,O1-C2-N3-C4 -4°; C2-N3-C4-C5 69°; N3-C4-C5-O6 -77°; C4-C5-O6-H25 32°; C4-C5-O7-C8 161°; hydrogen bond O6-H···O1 1.78 Å,1.12
3,O1-C2-N3-C4 4°; C2-N3-C4-C5 84°; N3-C4-C5-O6 63°; C4-C5-O6-H25 -169°; C4-C5-O7-C8 152°; hydrogen bond O20-H···O1 1.94 Å,1.87
4,O1-C2-N3-C4 -6°; C2-N3-C4-C5 -75°; N3-C4-C5-O6 177°; C4-C5-O6-H25 56°; C4-C5-O7-C8 141°,3.50
5,O1-C2-N3-C4 -3°; C2-N3-C4-C5 -102°; N3-C4-C5-O6 64°; C4-C5-O6-H25 -169°; C4-C5-O7-C8 152°; hydrogen bond O20-H···O1 1.95 Å,3.88